# Geometry (computed, isolated molecules, Å, at the energy minimum)

## C=CC(=O)CC(=O)C(=O)OC, C7H8O4

19
C=CC(=O)CC(=O)C(=O)OC
O -1.0635 0.9178 2.1889
C 0.2293 -0.7646 1.0709
C 1.4285 -0.3404 0.2429
H -3.3131 1.8116 -1.6206
H -1.7230 2.3140 -2.2250
H 3.2773 -3.2689 0.1399
H -2.7119 3.4575 -1.2708
H 1.6536 -2.9854 0.9642
H 0.5416 -1.0373 2.0777
C -2.4370 2.4198 -1.4130
C 2.4906 -1.3250 -0.0454
H 3.3118 -0.9366 -0.6327
O 1.5179 0.8020 -0.1641
O -1.8368 2.0111 -0.1759
H -0.2504 -1.6233 0.5995
C 2.4702 -2.5915 0.3757
C -0.7509 0.3777 1.1603
C -1.3801 0.7709 -0.1777
O -1.4541 -0.0094 -1.0948

Rotational constants (GHz): 2.194, 0.645, 0.586

## CC(C)[C@@H]1NCC[C@@]2(N(C)C)C[C@@H](B(O)O)C[C@H]12, C13H27BN2O2

45
CC(C)[C@@H]1NCC[C@@]2(N(C)C)C[C@@H](B(O)O)C[C@H]12
C 0.1738 3.7412 -0.4931
H 2.7912 1.3420 0.1668
C 0.7914 1.4936 0.4885
C -0.3568 2.3986 0.0021
H -1.5961 -0.7080 -3.3968
H -1.7837 1.7594 1.5499
H -0.8660 3.2073 1.9396
N 1.9844 1.6409 -0.3678
H -0.8647 1.9026 -0.8252
O 1.5669 -3.0380 2.4190
C 0.1558 -2.2494 -0.0813
B 0.2092 -2.9115 2.4560
N -0.7310 -0.3739 -1.5426
C -0.4903 -0.5891 1.6722
H 0.8026 3.6322 -1.3720
H 1.9008 -3.4870 3.1988
C 0.5056 -0.0113 0.6640
H 1.1477 1.2661 -2.2340
C -0.7255 -1.0430 -2.8359
C 0.3605 -0.8251 -0.6450
H -0.1396 -0.4052 2.6912
H 1.0916 1.8860 1.4674
H 2.8855 1.0134 -2.1241
H -1.4890 -0.1723 1.6106
C -2.0718 -0.4536 -0.9880
H -0.4407 -2.8678 -0.7528
H 1.7408 -1.1852 -2.3156
O -0.4341 -3.4387 3.5454
H -2.1718 0.1891 -0.1204
C 1.9400 0.8597 -1.6028
H -2.1772 3.2838 0.7661
H 1.4622 -0.3926 1.0471
H 0.7756 4.2230 0.2803
C 1.6925 -0.6324 -1.3781
C -1.3556 2.6648 1.1273
H -2.7742 -0.0929 -1.7382
H 2.4843 -1.0350 -0.7414
H 1.1277 -2.7329 0.0189
H -1.5619 -2.4325 1.2484
H -0.6597 4.4026 -0.7347
H -2.3765 -1.4740 -0.7118
H -1.3830 -3.3227 3.5100
H 0.1544 -0.7781 -3.4149
H -0.7767 -2.1396 -2.7655
C -0.5184 -2.1143 1.3126

Rotational constants (GHz): 0.588, 0.302, 0.277

## CC(C)[C@@H]1NCC[C@@]2(N(C)C)C[C@H](B(O)O)C[C@@H]12, C13H27BN2O2

45
CC(C)[C@@H]1NCC[C@@]2(N(C)C)C[C@H](B(O)O)C[C@@H]12
H -1.0397 3.2496 -1.0395
C -1.3407 2.2077 -0.9073
H -0.8603 0.7012 2.7352
H 1.0549 -0.3238 -2.8457
H 1.2201 0.6709 4.1320
O 1.8667 -2.9693 0.9193
H -1.1926 -2.7935 -1.2309
H -2.3761 2.1305 -1.2378
H 2.2607 0.7797 -0.5559
H -3.3844 -1.1585 -2.0531
H -2.6530 -2.3898 -0.3269
C 0.0125 1.3080 2.4646
C 1.8654 -0.1242 -0.0822
H -1.0115 3.2043 2.6554
C -0.4322 1.3079 -1.7513
N -1.6448 -0.7081 -1.0128
H 1.4557 -3.6494 -2.1048
C 1.2521 0.6355 3.0432
C -0.3052 -0.0963 -1.1579
H 0.7379 3.2955 2.8909
C 0.7000 -0.9303 -2.0112
H -0.7614 1.2750 -2.7906
H -1.9522 1.1075 0.6523
H 0.2131 -1.8034 -2.4496
H 0.5773 1.7252 -1.7744
H 2.0302 -2.1693 1.4191
H -1.0790 -2.1647 0.4167
H 2.8108 -1.3040 -1.6481
C 0.3814 0.0772 0.2314
H -2.6045 0.3241 -2.5827
H 1.3285 -0.4131 2.7565
H -1.9376 -1.2487 -3.0635
O 1.5332 -3.8469 -1.1718
C -2.4198 -0.6917 -2.2458
H 0.0538 -0.7396 0.8791
B 1.7478 -2.7301 -0.4171
H 0.7381 2.1710 0.6404
C -0.1530 2.6923 3.0814
H 2.1607 1.1485 2.7218
C 0.0099 1.4019 0.9330
H 2.4779 -0.2914 0.8046
C 1.8763 -1.2901 -1.0762
C -1.6268 -2.0794 -0.5176
H -0.2813 2.6219 4.1616
N -1.3091 1.8801 0.5161

Rotational constants (GHz): 0.536, 0.370, 0.268

## CC(C)[C@@H]1NCC[C@]2(N(C)C)C[C@@H](B(O)O)C[C@@H]12, C13H27BN2O2

45
CC(C)[C@@H]1NCC[C@]2(N(C)C)C[C@@H](B(O)O)C[C@@H]12
H 1.6071 -4.2781 -1.8181
H 3.3605 -1.8094 -1.3796
H 0.4359 0.6373 3.3996
O -2.1994 1.9941 3.1433
H 1.5849 2.1446 -0.8687
H -2.2557 2.6099 -1.1579
H 1.4425 1.9004 1.5612
C 0.6467 -0.1808 0.2746
H -1.9456 -0.9034 -0.0551
H -3.3177 0.1803 -0.0819
H -3.1620 2.4062 0.3544
O -2.5602 -0.2428 2.8383
H -1.6097 3.2330 0.3676
C -0.0382 1.1916 0.1459
H 1.7034 0.0962 0.3694
B -1.6664 0.7913 2.7517
N 1.1490 -0.3187 -2.1197
H 0.0271 2.8322 -1.2925
H 1.0266 -1.2585 2.1272
H 3.2967 -3.2016 -0.3169
H -1.5539 2.6987 3.1377
C 0.2248 -0.6872 1.6594
C 2.8458 -2.2292 -0.5134
C 0.6120 -1.0632 -0.9738
C 1.1293 -3.3116 -1.9793
H -2.1658 -1.0868 2.6254
H 0.9679 1.4694 -3.1577
H 1.5430 -2.8662 -2.8826
H -0.1015 2.7168 1.7380
C 0.3613 1.7533 1.5198
C 0.4955 0.9756 -2.3081
C 0.5407 1.8932 -1.0806
H 3.0474 -1.5932 0.3486
N -1.5216 1.1401 0.2051
C 1.3526 -2.3930 -0.7835
H -2.2699 0.0696 -1.5029
H 0.9052 -2.8645 0.0973
C -0.1125 0.6125 2.4535
H 0.0658 -3.4831 -2.1484
H -0.5415 0.7871 -2.5924
C -2.1633 2.4115 -0.0811
H -0.6277 -1.3673 1.5815
H -0.4130 -1.3198 -1.2392
H 2.1372 -0.1529 -1.9606
C -2.2830 0.0664 -0.4053

Rotational constants (GHz): 0.697, 0.314, 0.275

## FC(F)(F)O[C@H]1N[C@H]2CCC[C@H]2N1, C7H11F3N2O

24
FC(F)(F)O[C@H]1N[C@H]2CCC[C@H]2N1
H -1.2277 1.8971 0.5572
H 1.0354 -1.9342 -0.9729
F -0.9431 -1.6767 3.2924
H 1.3924 2.5252 0.9819
H 2.6960 0.5487 -0.2794
H -1.1122 -2.2816 -0.3787
H 0.8412 0.8811 1.3069
C -0.8763 -2.0667 2.0278
N 0.6232 -1.1137 -0.5653
H 2.0945 1.8662 -1.2954
C -0.7379 -1.2725 -0.2215
O -0.9525 -1.0021 1.2362
C -0.5469 0.8257 -1.2341
C 0.9571 1.6359 0.5306
C 1.7983 1.0679 -0.6099
H -2.3142 -0.0181 -0.5004
H -0.8356 1.2717 -2.1839
C -0.3926 1.9107 -0.1421
F 0.2546 -2.7687 1.8677
H -0.3755 2.8921 -0.6188
N -1.4509 -0.2871 -0.9482
F -1.8812 -2.9381 1.8171
C 0.8291 0.1284 -1.3207
H 1.1248 -0.0911 -2.3465

Rotational constants (GHz): 1.553, 0.524, 0.507

## CC(=O)COC(=O)[C@@H](N)C(F)(F)F, C6H8F3NO3

21
CC(=O)COC(=O)[C@@H](N)C(F)(F)F
H 1.0220 0.9486 -2.6930
H -1.6700 0.3045 -1.7599
O -0.3987 1.8231 1.7129
O -0.7266 -0.4772 0.3637
C -0.6252 0.0518 -1.9382
N 0.0179 1.0615 -2.7373
H -0.2830 1.0126 -3.6997
H 0.8402 -1.0476 1.5964
H -0.8022 -1.1211 2.2691
C -0.6304 -1.3282 -2.5972
C 0.0546 0.8441 2.2499
C 0.0885 -0.0323 -0.5996
F -1.2931 -2.2316 -1.8741
O 1.2475 0.2383 -0.4433
F -1.2249 -1.2576 -3.7948
H 0.7273 1.8639 3.9939
H 0.4743 0.1131 4.2276
H 1.8752 0.6828 3.3299
C -0.1235 -0.5411 1.6465
F 0.6060 -1.7911 -2.7932
C 0.8240 0.8833 3.5403

Rotational constants (GHz): 1.853, 0.407, 0.382